Computed bond dissociation enthalpies of COCNS(=O)(=O)CS (gas phase, 298.15 K, machine-learned potential, ±0.02 eV)

bond	radicals formed	bond dissociation enthalpy (eV)
C-O	[CH3] + [O]CNS(=O)(=O)CS	3.661
C-O	C[O] + [CH2]NS(=O)(=O)CS	3.705
C-N	[CH2]OC + [NH]S(=O)(=O)CS	3.982
N-S	COC[NH] + O=[S](=O)CS	3.369
C-S	COCN[S](=O)=O + [CH2]S	2.997
C-S	[CH2]S(=O)(=O)NCOC + [SH]	3.354
C-H	[CH2]OCNS(=O)(=O)CS + [H]	4.326
C-H	CO[CH]NS(=O)(=O)CS + [H]	4.204
N-H	COC[N]S(=O)(=O)CS + [H]	4.548
C-H	COCNS(=O)(=O)[CH]S + [H]	4.063
S-H	COCNS(=O)(=O)C[S] + [H]	3.841